Computed positions (Å) and forces (eV/Å, ±0.009), one bond to hydrogen stretched or pressed. Atoms in the order of the SMILES, hydrogens last

molecule,bond,relaxed length (Å),length (Å),"force on H, away from its neighbour (eV/Å)",energy above the relaxed shape (eV)
CSc1ccc(P(C)C)[nH]1,C8–H16,1.09,1.42,-4.39,0.98
C=C[C@@H](S/C=C/C#CC)S(C)(=O)=O,C6–H19,1.08,1.19,-2.75,0.16
CP(C)/C=C/C=C/C1CC1,C5–H18,1.08,0.95,6.48,0.37
N[C@@H](C=O)C(=O)NCB(O)O,O10–H19,0.97,0.89,5.27,0.18

CSc1ccc(P(C)C)[nH]1

atom x y z Fx Fy Fz
C1 -0.29 3.42 2.31 -0.04 0.04 0.01
S2 -1.40 3.20 0.89 0.01 0.00 0.01
C3 -0.65 1.83 0.12 -0.01 -0.01 0.02
C4 0.31 1.76 -0.87 0.00 -0.03 -0.02
C5 0.56 0.40 -1.13 -0.03 0.01 0.01
C6 -0.26 -0.35 -0.31 -0.04 0.03 0.06
P7 -0.50 -2.13 -0.06 0.31 0.06 -0.21
C8 1.24 -2.64 0.23 2.00 1.26 -2.75
C9 -0.69 -2.69 -1.79 -0.07 -0.01 0.00
N10 -0.99 0.54 0.44 0.01 0.01 -0.03
H11 0.72 3.61 1.96 0.01 0.00 -0.01
H12 -0.66 4.29 2.86 0.01 -0.03 -0.01
H13 -0.31 2.55 2.96 0.00 -0.01 0.01
H14 0.77 2.62 -1.34 0.00 0.00 0.00
H15 1.25 0.00 -1.85 0.02 -0.01 -0.01
H16 2.10 -2.19 -0.81 -2.58 -1.45 3.25
H17 1.29 -3.73 0.28 0.18 0.02 -0.22
H18 1.59 -2.24 1.18 0.20 0.12 -0.17
H19 -1.63 -2.33 -2.19 0.00 -0.01 0.01
H20 0.12 -2.33 -2.43 0.01 0.02 0.05
H21 -0.70 -3.78 -1.81 0.00 -0.01 0.00
H22 -1.69 0.29 1.11 -0.01 0.00 0.02

C=C[C@@H](S/C=C/C#CC)S(C)(=O)=O

atom x y z Fx Fy Fz
C1 2.15 1.09 -3.09 0.01 0.00 -0.01
C2 2.10 1.58 -1.85 -0.01 0.00 0.02
C3 1.29 1.02 -0.72 0.02 -0.02 -0.02
S4 0.37 -0.47 -1.17 0.00 0.00 -0.01
C5 -0.90 -0.45 0.03 -0.01 -0.02 -0.13
C6 -2.16 -0.80 -0.31 -0.62 -0.45 -2.38
C7 -3.20 -0.93 0.65 0.04 -0.01 -0.13
C8 -4.11 -1.04 1.44 -0.03 -0.01 0.03
C9 -5.19 -1.17 2.41 0.00 0.01 -0.02
S10 2.36 0.75 0.72 0.03 -0.01 0.01
C11 3.45 -0.55 0.22 -0.02 0.01 0.00
O12 3.13 1.95 0.89 -0.01 0.00 0.00
O13 1.54 0.27 1.79 0.00 0.00 -0.01
H14 2.77 1.57 -3.83 0.00 0.00 0.00
H15 1.57 0.23 -3.39 0.00 0.00 0.00
H16 2.69 2.44 -1.58 0.00 0.00 -0.01
H17 0.60 1.77 -0.34 -0.01 0.01 0.00
H18 -0.61 -0.25 1.05 -0.02 0.00 0.00
H19 -2.42 -1.01 -1.45 0.62 0.49 2.63
H20 -6.15 -0.92 1.95 0.01 -0.01 0.01
H21 -5.03 -0.52 3.26 0.00 0.00 0.00
H22 -5.26 -2.20 2.77 0.00 0.00 0.00
H23 2.87 -1.45 0.03 0.01 0.00 0.00
H24 4.12 -0.69 1.07 0.01 0.00 0.01
H25 4.01 -0.23 -0.66 0.00 0.00 0.00

CP(C)/C=C/C=C/C1CC1

atom x y z Fx Fy Fz
C1 -3.10 0.79 -2.46 -0.01 0.03 0.03
P2 -1.32 1.23 -2.63 0.01 -0.01 0.01
C3 -1.48 3.05 -2.42 -0.02 -0.02 0.00
C4 -0.76 0.80 -0.97 -0.08 0.06 0.12
C5 0.33 0.03 -0.76 -3.17 2.13 4.92
C6 0.83 -0.33 0.56 -0.08 0.06 0.09
C7 1.92 -1.09 0.74 0.00 0.00 -0.02
C8 2.47 -1.53 2.04 -0.01 -0.02 0.02
C9 1.65 -1.48 3.29 0.02 0.00 0.01
C10 1.96 -2.81 2.66 0.03 -0.01 0.02
H11 -3.21 -0.29 -2.42 0.00 0.00 -0.01
H12 -3.65 1.15 -3.33 0.00 -0.01 0.00
H13 -3.54 1.23 -1.56 0.01 -0.02 -0.02
H14 -1.99 3.47 -3.29 0.00 0.00 0.00
H15 -0.49 3.50 -2.35 0.01 0.01 0.00
H16 -2.05 3.31 -1.52 0.00 0.00 0.00
H17 -1.31 1.17 -0.11 -0.01 0.01 -0.02
H18 0.81 -0.29 -1.51 3.31 -2.23 -5.11
H19 0.28 0.04 1.41 0.01 -0.01 0.01
H20 2.46 -1.43 -0.14 0.00 0.00 0.00
H21 3.53 -1.36 2.16 0.00 0.01 0.00
H22 2.15 -1.23 4.21 0.00 0.00 0.00
H23 0.63 -1.13 3.22 -0.01 0.00 -0.01
H24 2.67 -3.46 3.14 -0.02 0.02 -0.01
H25 1.15 -3.31 2.14 -0.01 0.00 -0.01

N[C@@H](C=O)C(=O)NCB(O)O

atom x y z Fx Fy Fz
N1 -0.45 2.58 -1.23 -0.02 0.02 -0.03
C2 0.58 1.72 -0.68 0.02 -0.02 0.03
C3 1.40 2.46 0.36 0.01 -0.03 -0.01
O4 2.39 2.00 0.89 -0.01 0.01 -0.01
C5 -0.03 0.44 -0.08 -0.04 0.03 0.00
O6 -1.23 0.21 -0.21 0.03 -0.01 0.00
N7 0.81 -0.38 0.55 0.01 -0.01 0.01
C8 0.29 -1.57 1.19 -0.02 0.00 -0.01
B9 -0.84 -2.26 0.30 0.08 0.08 0.14
O10 -1.96 -2.68 0.95 3.51 2.47 2.85
O11 -0.53 -2.53 -1.00 -0.06 -0.02 0.00
H12 -0.32 2.71 -2.22 0.00 0.00 0.02
H13 -1.34 2.12 -1.10 0.00 0.00 -0.01
H14 1.29 1.39 -1.44 0.00 0.00 -0.01
H15 1.03 3.47 0.59 0.00 0.01 0.00
H16 1.74 -0.05 0.74 0.00 0.00 0.00
H17 -0.11 -1.34 2.18 0.00 0.00 -0.02
H18 1.12 -2.27 1.32 0.02 -0.01 0.00
H19 -2.55 -3.10 0.44 -3.56 -2.52 -2.96
H20 -1.24 -2.90 -1.51 0.01 0.00 0.00